Calculated acidities (isolated molecules, 298.15 K, ±2 kJ/mol)

**O=C(O)CC(=O)c1ccc(Cl)cc1**

ion formed,atom,deprotonation enthalpy (kJ/mol)
O=C(O)[CH-]C(=O)c1ccc(Cl)cc1,C,1353
O=C([O-])CC(=O)c1ccc(Cl)cc1,O,1387

**COC(=O)c1nc(C=O)c[nH]1**

ion formed,atom,deprotonation enthalpy (kJ/mol)
COC(=O)c1nc(C=O)c[n-]1,N,1379

**SN1CCC(c2ccccc2)CC1**

ion formed,atom,deprotonation enthalpy (kJ/mol)
[S-]N1CCC(c2ccccc2)CC1,S,1471

**COC(=O)CC#CCC#N**

ion formed,atom,deprotonation enthalpy (kJ/mol)
COC(=O)[CH-]C#CCC#N,C,1448
COC(=O)CC#C[CH-]C#N,C,1457

**CCOC1c2cnn(C(F)(F)F)c2SCC1NOB(O)O**

ion formed,atom,deprotonation enthalpy (kJ/mol)
CCOC1c2cnn(C(F)(F)F)c2SCC1NOB([O-])O,O,1455
CCOC1c2cnn(C(F)(F)F)c2SCC1[N-]OB(O)O,N,1481

**NC(=O)c1ncc(S)cn1**

ion formed,atom,deprotonation enthalpy (kJ/mol)
NC(=O)c1ncc([S-])cn1,S,1343
[NH-]C(=O)c1ncc(S)cn1,N,1491